# Calculated reaction thermochemistry (gas phase, 298.15 K, ±0.7 kcal/mol)

| reaction | reaction enthalpy (kcal/mol) |
| --- | --- |
| C=CCNS(=O)(=O)CC(N)=O + Cl → NC(=O)CS(=O)(=O)NCCCCl | -14.1 |